**Bond lengths and angles (computed, gas phase, atoms numbered as in the SMILES, hydrogens last)**

**COC(=O)N1CC[C@@H](C2CC2)C1**

bond: length (Å)
C1-O2: 1.428
O2-C3: 1.355
C3=O4: 1.214
C3-N5: 1.346
N5-C6: 1.459
C6-C7: 1.524
C7-C8: 1.531
C8-C9: 1.500
C9-C10: 1.502
C10-C11: 1.505
C8-C12: 1.530
C12-N5: 1.457
C11-C9: 1.501

angle: value (degrees)
C1-O2-C3: 113.6
O2-C3-O4: 123.9
O2-C3-N5: 111.1
O4-C3-N5: 125.1
C3-N5-C6: 120.9
C3-N5-C12: 125.7
C6-N5-C12: 113.3
N5-C6-C7: 102.5
C6-C7-C8: 103.5
C7-C8-C9: 114.7
C7-C8-C12: 102.5
C9-C8-C12: 113.7
C8-C9-C10: 119.7
C8-C9-C11: 119.5

**N#Cc1ccc(C(=O)C(=O)CO)cc1**

bond: length (Å)
N1#C2: 1.158
C2-C3: 1.435
C3:C4: 1.394
C4:C5: 1.388
C5:C6: 1.396
C6-C7: 1.486
C7=O8: 1.214
C7-C9: 1.530
C9=O10: 1.211
C9-C11: 1.506
C11-O12: 1.397
C6:C13: 1.398
C13:C14: 1.382
C14:C3: 1.398

angle: value (degrees)
N1-C2-C3: 179.8
C2-C3-C4: 119.7
C2-C3-C14: 119.7
C4-C3-C14: 120.6
C3-C4-C5: 119.8
C4-C5-C6: 119.9
C5-C6-C7: 122.8
C5-C6-C13: 120.0
C7-C6-C13: 117.1
C6-C7-O8: 122.4
C6-C7-C9: 120.9
O8-C7-C9: 116.8
C7-C9-O10: 122.3
C7-C9-C11: 116.3

**O=C1[C@@H](Cl)CC[C@H]1OC(F)(F)F**

bond: length (Å)
O1=C2: 1.197
C2-C3: 1.529
C3-Cl4: 1.789
C3-C5: 1.521
C5-C6: 1.534
C6-C7: 1.521
C7-O8: 1.423
O8-C9: 1.340
C9-F10: 1.336
C9-F11: 1.341
C9-F12: 1.316
C7-C2: 1.536

angle: value (degrees)
O1-C2-C3: 126.8
O1-C2-C7: 125.6
C3-C2-C7: 107.7
C2-C3-Cl4: 106.4
C2-C3-C5: 103.9
Cl4-C3-C5: 110.7
C3-C5-C6: 104.1
C5-C6-C7: 102.7
C6-C7-O8: 115.0
C6-C7-C2: 104.8
O8-C7-C2: 108.7
C7-O8-C9: 115.3
O8-C9-F10: 112.5
O8-C9-F11: 112.3